Computed isomers of C6H13NO (isolated molecules, 298.15 K, ±0.008 eV)

isomer: ΔH relative to the lowest isomer listed (eV)
NCC/C=C/CCO: 0.000
NCC/C=C\CCO: 0.029